Bond dissociation enthalpies (computed, isolated molecules, 298.15 K, machine-learned potential, ±0.02 eV)

CN(C)CC#CCCO

bond: radicals formed, bond dissociation enthalpy (eV)
- C-N: C[N]C + [CH2]C#CCCO, 2.950
- C-C: [CH2]C#CCN(C)C + [CH2]O, 3.324
- C-N: [CH3] + C[N]CC#CCCO, 3.483
- C-H: CN(C)[CH]C#CCCO + [H], 3.530
- C-H: CN(C)CC#C[CH]CO + [H], 3.919
- C-H: [CH2]N(C)CC#CCCO + [H], 4.006
- C-H: CN(C)CC#CC[CH]O + [H], 4.151
- C-O: [CH2]CC#CCN(C)C + [OH], 4.174
- O-H: CN(C)CC#CCC[O] + [H], 4.597
- C-C: [CH2]N(C)C + [C]#CCCO, 5.018
- C-C: [C]#CCN(C)C + [CH2]CO, 5.430

Clc1cccc(Cl)c1

- C-Cl: [Cl] + Clc1c[c]ccc1, 4.179
- C-H: Clc1c[c]cc(Cl)c1 + [H], 4.905
- C-H: Clc1[c]ccc(Cl)c1 + [H], 4.995
- C-H: Clc1[c]c(Cl)ccc1 + [H], 5.042

CC(C)c1ccncc1[N+](=O)[O-]

- C-N: CC(C)c1[c]cncc1 + O=[N+][O-], 3.016
- C-C: [CH3] + C[CH]c1ccncc1[N+](=O)[O-], 3.350
- C-H: C[C](C)c1ccncc1[N+](=O)[O-] + [H], 3.841
- C-C: C[CH]C + O=[N+]([O-])c1[c]ccnc1, 4.422
- C-H: [CH2]C(C)c1ccncc1[N+](=O)[O-] + [H], 4.437
- C-H: CC(C)c1c[c]ncc1[N+](=O)[O-] + [H], 4.701
- C-H: CC(C)c1ccn[c]c1[N+](=O)[O-] + [H], 4.724
- C-H: CC(C)c1[c]cncc1[N+](=O)[O-] + [H], 4.887

ONC1CCCC1

- N-O: [OH] + [NH]C1CCCC1, 2.800
- C-N: [NH]O + [CH]1CCCC1, 2.980
- O-H: [O]NC1CCCC1 + [H], 3.256
- N-H: O[N]C1CCCC1 + [H], 3.526
- C-H: ON[C]1CCCC1 + [H], 4.044
- C-H: ONC1C[CH]CC1 + [H], 4.204
- C-H: ONC1[CH]CCC1 + [H], 4.245